Electron affinities of radicals, computed (gas phase, 298.15 K, from a machine-learned potential, ±0.02 eV)

| radical | anion | electron affinity (eV) |
| --- | --- | --- |
| O=C([N]Cc1ccccc1)OCCl | O=C([N-]Cc1ccccc1)OCCl | 3.291 |
| CC(=O)NCC(=O)[CH]P(=O)(O)O | CC(=O)NCC(=O)[CH-]P(=O)(O)O | 3.565 |
| CC(=O)NCC(=O)CP([O])(=O)O | CC(=O)NCC(=O)CP(=O)([O-])O | 4.915 |
| COOC=CCC([O])=O | COOC=CCC(=O)[O-] | 3.644 |
| [C]#Cc1cncc(N)c1 | [C-]#Cc1cncc(N)c1 | 3.326 |
| C#Cc1cncc([NH])c1 | C#Cc1cncc([NH-])c1 | 2.126 |
| C=C[C]([SiH3])S(C)=O | C=C[C-]([SiH3])S(C)=O | 2.076 |
| NCC([CH]C=O)CCO | NCC([CH-]C=O)CCO | 2.351 |
| NCC(CC=O)CC[O] | NCC(CC=O)CC[O-] | 2.398 |
| NC[N]C(=O)OC[N+](=O)[O-] | NC[N-]C(=O)OC[N+](=O)[O-] | 3.443 |